Distorted molecules, calculated positions (Å) and forces (eV/Å, ±0.009). Atoms in the order of the SMILES, hydrogens last

N#Cc1ccc(C#CCc2ccc(F)cc2)cc1

Energy above the relaxed shape: 0.38 eV

28
positions, forces
N -1.29 5.43 4.68 -0.01 0.03 0.02
C -1.08 4.46 4.08 0.01 -0.04 -0.03
C -0.81 3.26 3.34 0.00 -0.01 0.01
C -0.74 3.30 1.95 -0.01 0.01 0.02
C -0.48 2.14 1.24 0.00 -0.03 -0.03
C -0.29 0.92 1.91 0.01 0.01 -0.03
C -0.03 -0.28 1.17 0.00 0.01 0.02
C 0.19 -1.29 0.55 0.00 -0.02 -0.03
C 0.46 -2.49 -0.23 -0.18 0.00 -0.09
C 0.51 -2.21 -1.72 2.28 0.34 0.54
C -0.55 -2.25 -2.54 -5.77 -1.75 2.98
C -0.61 -2.00 -3.85 0.97 0.64 -2.16
C 0.60 -1.64 -4.42 0.05 0.09 -0.39
F 0.64 -1.37 -5.73 0.06 0.02 -0.05
C 1.76 -1.56 -3.68 0.04 0.01 0.00
C 1.71 -1.85 -2.32 0.42 0.05 0.14
C -0.37 0.89 3.31 0.00 -0.03 0.02
C -0.63 2.05 4.02 0.01 0.03 0.02
H -0.88 4.23 1.43 0.00 0.00 0.00
H -0.42 2.16 0.16 0.00 0.00 0.02
H -0.32 -3.23 -0.02 -0.01 0.00 -0.01
H 1.41 -2.93 0.09 0.00 0.01 -0.04
H -1.58 -2.56 -2.03 2.15 0.64 -1.06
H -1.50 -2.05 -4.46 -0.06 -0.05 0.19
H 2.69 -1.28 -4.17 -0.02 0.00 0.00
H 2.61 -1.79 -1.73 0.08 0.02 -0.01
H -0.22 -0.05 3.83 0.00 0.01 -0.01
H -0.68 2.03 5.10 0.00 0.00 -0.02

CC(=O)O/C=C\C=C/Oc1ccccc1

Energy above the relaxed shape: 11.59 eV

27
positions, forces
C -0.22 -0.73 -5.78 -2.24 3.12 -0.68
C 0.48 -1.31 -4.70 8.99 -3.20 1.20
O 1.53 -2.18 -4.86 -5.95 3.70 0.78
O 0.40 -0.58 -3.55 1.40 -2.86 1.25
C 1.26 -1.20 -2.44 -4.74 4.41 -0.36
C 1.08 -0.70 -1.24 -6.77 5.74 -6.63
C 0.08 0.55 -0.98 5.41 -7.99 -9.80
C 0.03 0.87 0.15 -12.48 10.63 3.28
O 0.52 0.56 1.15 9.80 -4.38 12.87
C 0.16 0.67 2.44 -5.96 -2.15 3.53
C -1.42 0.14 2.78 12.55 3.70 7.07
C -1.77 0.55 4.04 -3.94 -3.66 -0.03
C -0.98 0.71 5.13 5.14 -0.25 4.07
C 0.58 0.77 5.07 -10.43 -0.95 -10.37
C 0.89 0.95 3.64 3.52 -0.48 -0.93
H -0.02 -1.10 -6.76 0.30 -0.62 -0.31
H 0.02 0.43 -5.78 -0.75 -2.38 0.13
H -1.29 -0.89 -5.50 0.21 0.57 -0.61
H 2.00 -1.79 -2.67 3.21 -3.32 -1.93
H 1.61 -1.00 -0.53 4.83 -2.68 6.58
H -0.67 0.75 -1.60 -2.31 1.00 -2.89
H -1.04 1.65 0.54 2.54 -1.46 -1.60
H -2.00 0.22 2.09 -7.26 -0.12 -8.68
H -2.83 0.13 4.30 1.49 1.61 -0.36
H -1.42 0.65 6.18 0.44 0.32 -1.73
H 1.04 1.05 5.84 4.39 1.96 5.86
H 1.99 1.21 3.42 -1.39 -0.26 0.28

N/C=C/C=C\[C@H]1CO1

Energy above the relaxed shape: 2.57 eV

17
positions, forces
N 0.98 2.00 -2.82 0.07 0.08 -0.11
C 0.75 1.92 -1.45 -0.09 -0.21 0.00
C 0.28 0.85 -0.80 0.58 1.32 -1.12
C 0.16 0.84 0.65 2.69 6.07 -5.79
C -0.26 -0.22 1.09 -2.18 -2.81 13.44
C -0.71 -1.49 0.93 -0.93 -3.24 -3.19
C -0.57 -2.69 1.77 0.15 0.28 0.12
O -1.84 -2.07 1.61 0.19 0.50 0.12
H 0.89 2.92 -3.22 -0.01 0.00 -0.02
H 0.51 1.30 -3.37 -0.02 0.00 -0.01
H 1.04 2.81 -0.90 0.00 0.00 -0.01
H -0.01 -0.03 -1.36 0.00 -0.02 0.04
H 0.45 1.75 1.15 -0.19 -0.39 0.32
H -0.32 -0.04 2.49 0.09 -0.60 -3.39
H -0.73 -1.65 -0.14 -0.37 -1.07 -0.38
H -0.13 -2.58 2.76 -0.02 0.06 0.02
H -0.47 -3.66 1.30 0.03 0.05 -0.04

C#CC[C@H](C=O)/C=C/c1ccc(Cl)cc1

Energy above the relaxed shape: 11.66 eV

26
positions, forces
C -3.65 -0.69 1.82 2.34 2.89 -12.62
C -3.39 -0.45 0.51 -2.70 -1.22 6.81
C -3.28 -0.18 -1.03 11.20 -8.63 8.53
C -2.03 0.63 -1.18 3.70 -7.07 -5.83
C -1.79 0.83 -2.80 -3.67 -0.85 3.12
O -2.55 0.30 -3.61 1.98 0.82 0.69
C -0.46 -0.11 -0.73 -5.88 3.24 -1.25
C 0.37 0.78 -0.21 0.01 -0.63 3.24
C 1.62 0.33 0.50 -19.77 -16.04 -7.38
C 2.42 1.06 0.77 11.46 21.10 4.05
C 3.61 0.79 1.18 9.36 -1.14 6.27
C 4.02 -0.57 1.61 -6.35 3.72 -4.93
Cl 5.43 -1.10 2.13 2.94 -0.96 1.25
C 2.93 -1.45 1.08 12.07 -6.05 5.41
C 1.85 -1.05 0.75 -13.34 1.63 -6.00
H -3.81 -1.02 2.74 -0.45 -1.12 3.46
H -3.99 0.11 -1.47 -10.35 4.91 -5.62
H -3.18 -1.28 -1.41 0.14 1.78 0.29
H -2.31 1.43 -0.74 -0.37 6.28 2.97
H -1.11 1.64 -2.88 1.39 0.79 -1.55
H -0.64 -1.10 -1.07 1.27 -0.77 0.10
H -0.07 1.74 0.25 0.83 -1.14 -1.45
H 2.17 2.27 0.76 0.72 -2.93 -0.46
H 4.14 1.76 1.54 0.04 -2.30 -0.70
H 3.02 -2.56 1.12 0.65 0.87 0.33
H 0.94 -1.92 0.37 2.79 2.83 1.28

CC(=O)OC(=S)CC(C)(C)C

Energy above the relaxed shape: 9.63 eV

25
positions, forces
C 1.57 -0.83 3.49 4.39 -0.69 2.84
C 0.39 -0.14 2.96 22.27 -14.39 -10.74
O -0.38 0.39 3.32 -22.43 14.70 10.87
O 0.72 0.05 1.51 1.05 2.25 -1.01
C 0.56 -0.87 0.65 -3.27 -4.48 2.42
S -0.18 -2.34 1.15 0.82 0.91 -0.43
C 0.68 -0.63 -0.72 -0.01 5.01 -2.91
C -0.45 0.28 -1.41 -4.32 -0.60 0.74
C -0.87 1.58 -0.68 7.74 0.96 -3.15
C -0.21 0.51 -2.91 -2.46 27.99 13.57
C -1.81 -0.40 -1.38 -2.72 -0.42 0.34
H 2.63 -0.13 3.34 -3.31 -1.55 0.34
H 1.89 -1.83 3.04 -1.09 1.57 0.47
H 1.45 -0.96 4.66 0.24 0.17 -2.29
H 0.78 -1.41 -1.38 0.34 -2.10 -0.72
H 1.47 0.10 -0.90 1.09 -0.12 0.08
H -1.44 2.29 -1.18 -0.92 0.63 -1.34
H 0.27 2.06 -0.56 -2.31 -0.11 -0.82
H -1.01 1.70 0.28 -1.65 -1.04 4.84
H -0.83 1.44 -3.37 1.13 -3.09 0.89
H 0.98 1.15 -2.73 -2.97 -1.65 -1.17
H 0.00 -0.17 -3.24 6.31 -23.06 -12.70
H -2.55 0.23 -1.97 0.86 -0.27 0.81
H -1.96 -1.36 -1.89 0.64 -0.23 0.47
H -2.23 -0.43 -0.32 0.56 -0.38 -1.41

COc1ccc(COC(=S)C[S@](C)=O)cc1

Energy above the relaxed shape: 0.57 eV

30
positions, forces
C -0.99 -2.61 -3.48 -1.50 -0.08 0.10
O -1.93 -1.81 -2.67 1.13 -1.00 -0.93
C -1.39 -0.77 -2.00 2.34 -0.42 -0.90
C 0.02 -0.41 -2.04 -2.43 -2.56 -1.59
C 0.41 0.66 -1.35 0.78 2.19 1.39
C -0.44 1.44 -0.57 -1.50 0.06 0.72
C 0.08 2.61 0.27 -1.05 0.14 -2.49
O 0.99 2.13 1.20 1.28 -0.17 0.99
C 0.57 1.61 2.35 0.27 -0.40 0.13
S -0.97 1.61 2.86 -0.01 -0.04 0.24
C 1.72 0.92 3.06 -1.83 -0.35 0.18
S 2.39 -0.50 2.08 -0.75 2.26 -1.22
C 0.89 -1.37 1.90 -2.07 -0.72 -0.12
O 3.21 -1.18 3.04 1.53 -1.57 1.62
C -1.80 1.03 -0.52 1.30 1.53 0.61
C -2.25 -0.04 -1.25 -0.53 0.52 0.75
H -0.24 -3.08 -2.86 0.25 0.24 0.18
H -0.56 -2.00 -4.28 -0.10 -0.21 0.31
H -1.61 -3.43 -3.89 0.34 0.78 0.15
H 0.71 -0.96 -2.66 -0.10 0.02 0.15
H 1.43 0.96 -1.37 0.78 0.08 -0.12
H -0.76 3.13 0.73 0.15 -0.08 0.17
H 0.63 3.31 -0.39 -0.23 -0.50 0.65
H 1.36 0.52 4.03 0.43 0.14 -0.81
H 2.54 1.58 3.21 0.74 0.46 0.02
H 0.37 -1.55 2.86 0.45 0.28 -0.39
H 1.15 -2.36 1.49 0.04 0.25 -0.08
H 0.17 -0.86 1.20 0.89 -0.38 0.56
H -2.49 1.60 0.11 0.09 -0.19 -0.16
H -3.27 -0.33 -1.19 -0.69 -0.27 -0.10

C#C[C@H]1CC[C@@H]1[C@@H]1CO1

Energy above the relaxed shape: 2.28 eV

19
positions, forces
C 0.02 2.71 2.23 0.00 0.10 0.03
C -0.12 1.62 1.73 0.11 0.04 0.18
C -0.31 0.34 1.07 0.77 1.74 1.84
C -1.75 -0.10 0.69 -0.28 0.38 3.39
C -1.00 -0.73 -0.34 -6.10 0.02 -9.74
C 0.06 0.21 -0.43 2.97 0.96 1.38
C 1.42 -0.31 -0.75 0.28 0.17 0.12
C 1.63 -1.35 -1.76 -0.04 -0.02 -0.03
O 1.67 -1.67 -0.37 0.05 0.04 0.02
H 0.14 3.66 2.68 0.00 0.01 0.00
H 0.19 -0.45 1.63 0.00 0.00 -0.01
H -2.26 -0.77 1.38 -0.04 0.15 0.25
H -2.38 0.76 0.50 0.12 -0.20 -0.53
H -0.89 -1.74 -0.48 0.86 -2.37 0.72
H -1.75 -0.59 -1.52 1.73 -0.70 2.59
H -0.09 1.17 -0.92 -0.44 -0.32 -0.15
H 2.25 0.36 -0.53 0.02 -0.01 -0.04
H 0.77 -1.74 -2.29 0.00 -0.01 -0.01
H 2.58 -1.41 -2.27 -0.01 0.01 0.00